# Bonds broken and formed, calculated (gas phase, 298.15 K, bond dissociation enthalpies in kcal/mol, from a machine-learned potential, ±0.5 kcal/mol)

CCc1ccc(C(=O)O)nn1 + hydrogen bromide (Br) → bromoethane (CCBr) + O=C(O)c1cccnn1; broken C-C in CCc1ccc(C(=O)O)nn1 102.5, Br-H in hydrogen bromide (Br) 87.2; formed C-Br in bromoethane (CCBr) 70.9, C-H in O=C(O)c1cccnn1 110.1; ΔH 189.7 - 181.0 = 8.7 kcal/mol